Geometry, computed (isolated molecules, Å, at the energy minimum):

Cc1ccc(C(C)(C)C)cc1, C11H16:

Rotational constants (GHz): 2.547, 0.645, 0.582

27
Cc1ccc(C(C)(C)C)cc1 C11H16
H -1.55 0.86 -2.38
C -1.49 -1.29 1.15
C 0.26 1.20 -1.21
C -1.28 -0.32 0.16
C 0.95 2.41 -0.57
H -2.50 -1.62 1.36
H -0.78 2.43 -2.63
C 1.17 0.61 -2.29
H 1.13 3.18 -1.32
H 0.70 -0.27 -2.75
H -1.71 2.13 -1.16
H -2.14 0.07 -0.36
H 0.12 -2.85 3.67
C -0.64 -2.89 2.90
H 1.36 1.35 -3.07
C 0.86 -1.36 1.56
H -1.61 -2.78 3.38
H 1.71 -1.76 2.11
C 1.06 -0.40 0.58
H -0.61 -3.88 2.45
H 2.13 0.30 -1.88
C -1.03 1.68 -1.88
H 1.91 2.13 -0.14
C -0.01 0.14 -0.14
H 0.33 2.83 0.22
C -0.42 -1.83 1.86
H 2.07 -0.07 0.38

Cc1ccc(CC(=O)O)cc1, C9H10O2:

Rotational constants (GHz): 2.723, 0.590, 0.543

21
Cc1ccc(CC(=O)O)cc1 C9H10O2
C -0.63 -1.00 0.46
H -2.78 2.58 -1.33
C 2.50 -1.70 0.58
H -3.69 1.07 -1.19
O 2.40 -2.89 0.39
C -1.62 0.90 -0.68
C 0.51 -0.26 0.77
H 3.85 -1.51 -0.69
C -2.73 1.50 -1.47
H -0.41 2.67 -0.68
C -1.68 -0.43 -0.25
H 1.45 1.65 0.58
O 3.39 -0.93 -0.07
H -2.56 -1.02 -0.47
H -0.70 -2.04 0.78
H 1.27 -1.58 2.29
H -2.59 1.32 -2.54
H 2.26 -0.13 2.00
C 1.65 -0.90 1.53
C 0.57 1.06 0.35
C -0.47 1.63 -0.36

Cc1ccc(F)cc1, C7H7F:

Rotational constants (GHz): 5.556, 1.439, 1.151

15
Cc1ccc(F)cc1 C7H7F
H -2.09 -1.85 0.37
H 1.91 0.97 1.92
H 0.67 -1.18 1.74
C 0.16 1.57 -0.91
C 1.02 1.76 0.15
F 1.69 2.92 0.25
C -0.36 -0.64 -0.06
C -0.53 0.37 -1.01
H -1.34 -2.18 -1.19
C -1.13 -1.93 -0.16
H -1.20 0.21 -1.84
C 0.52 -0.41 0.99
H -0.58 -2.75 0.29
H 0.04 2.36 -1.65
C 1.22 0.78 1.11

Cc1ccc(OC(F)(F)F)cc1, C8H7F3O:

Rotational constants (GHz): 2.739, 0.480, 0.441

19
Cc1ccc(OC(F)(F)F)cc1 C8H7F3O
H -0.64 -0.50 -3.70
O -0.53 1.02 2.26
C 0.53 -0.58 0.70
H 1.04 -1.12 1.48
H -1.28 1.33 -2.13
F -0.35 -0.84 3.48
C -0.28 0.51 0.98
C -0.77 0.79 -1.35
C -0.93 1.20 -0.03
H -1.56 2.04 0.22
H 0.43 -1.80 -3.16
H 1.30 -1.82 -0.85
C 0.02 0.43 3.34
C 0.24 -0.73 -3.10
F 1.35 0.46 3.32
H 1.09 -0.21 -3.54
C 0.68 -0.97 -0.63
F -0.40 1.10 4.40
C 0.04 -0.30 -1.67

Cc1ccc(Oc2ccccc2)cc1, C13H12O:

Rotational constants (GHz): 2.144, 0.339, 0.319

26
Cc1ccc(Oc2ccccc2)cc1 C13H12O
C 3.00 -2.41 -2.35
H 2.56 -2.91 -3.21
C -0.09 -0.64 -1.02
H -4.19 2.51 1.97
H 1.03 -1.98 1.87
H 0.48 1.58 0.61
C 1.94 -1.91 -1.41
C 0.89 -1.12 -1.88
H 0.84 -0.87 -2.93
C -3.17 2.32 1.67
C -2.72 1.00 1.60
H 3.61 -1.58 -2.73
C -2.32 3.37 1.36
H -2.67 4.39 1.41
H 2.78 -2.84 0.33
C 1.97 -2.22 -0.06
C 1.00 -1.74 0.82
C -1.41 0.75 1.21
O -1.01 -0.57 1.21
H -0.91 -0.04 -1.40
C -0.54 1.79 0.90
H -0.33 3.91 0.74
C -1.01 3.10 0.98
C -0.03 -0.96 0.33
H -3.36 0.17 1.83
H 3.66 -3.11 -1.85

ClCc1ccc(C2CCC2)cc1, C11H13Cl:

Rotational constants (GHz): 2.627, 0.321, 0.314

25
ClCc1ccc(C2CCC2)cc1 C11H13Cl
C -2.05 1.26 1.07
C 2.71 -2.03 -1.33
H 2.22 -1.40 0.71
H -1.74 2.99 -0.16
C 2.55 -0.96 -0.23
H -2.09 -0.60 2.14
C 1.34 -0.39 -1.02
H 2.99 -3.03 -1.03
H -3.91 1.08 2.14
H 3.38 -0.28 -0.03
C -1.40 2.00 0.08
C -1.59 -0.02 1.37
Cl -2.68 2.71 3.29
H 0.57 -2.43 -1.14
C 1.23 -1.77 -1.71
H 0.19 2.04 -1.35
H 3.38 -1.69 -2.11
H 1.70 0.34 -1.74
C -3.21 1.84 1.80
C 0.16 0.18 -0.29
H 0.95 -1.79 -2.76
H -0.16 -1.55 0.95
C -0.30 1.46 -0.58
H -3.74 2.58 1.21
C -0.50 -0.55 0.70